Electron affinities of radicals, calculated (isolated molecules, 298.15 K, from a machine-learned potential, ±0.5 kcal/mol)

radical: anion, electron affinity (kcal/mol)
- [CH2]C(=O)Nc1ccc(C(N)=O)[nH]1: [CH2-]C(=O)Nc1ccc(C(N)=O)[nH]1, 54.0
- CC(=O)[N]c1ccc(C(N)=O)[nH]1: CC(=O)[N-]c1ccc(C(N)=O)[nH]1, 62.6
- CC(=O)Nc1ccc(C([NH])=O)[nH]1: CC(=O)Nc1ccc(C([NH-])=O)[nH]1, 67.8
- CC(=O)NC1=CC=C(C(N)=O)[N]1: CC(=O)Nc1ccc(C(N)=O)[n-]1, 63.2
- [CH2]S(=O)C(O)CC(=O)CCCO: [CH2-]S(=O)C(O)CC(=O)CCCO, 59.3
- CS(=O)[C](O)CC(=O)CCCO: CS(=O)[C-](O)CC(=O)CCCO, 44.4
- CS(=O)C(O)[CH]C(=O)CCCO: CS(=O)C(O)[CH-]C(=O)CCCO, 70.3
- CS(=O)C(O)CC(=O)[CH]CCO: CS(=O)C(O)CC(=O)[CH-]CCO, 67.0
- [CH2]S(=O)(=O)c1nc([N+](=O)[O-])co1: [CH2-]S(=O)(=O)c1nc([N+](=O)[O-])co1, 74.2
- [CH2]C(=O)Oc1ncccc1C: [CH2-]C(=O)Oc1ncccc1C, 50.1